# Proton affinities of C=C(COC)C1CC1 (calculated, gas phase, 298.15 K, machine-learned potential, ±1.9 kJ/mol)

ion formed: atom, proton affinity (kJ/mol)
C=C(C[OH+]C)C1CC1: O, 837.4